Enthalpies of isomers (calculated, gas phase, 298.15 K)

C11H15F3N2O3S (±1.3 kJ/mol)

isomer: ΔH relative to the lowest isomer listed (kJ/mol)
- CC(=O)[C@]12C[C@H](OC(F)(F)F)S[C@H]1C[C@H](C(N)=O)CN2: 0
- CC(=O)[C@]12C[C@@H](OC(F)(F)F)S[C@H]1C[C@@H](C(N)=O)CN2: 1
- CC(=O)[C@]12C[C@H](OC(F)(F)F)S[C@H]1C[C@@H](C(N)=O)CN2: 2
- CC(=O)[C@]12C[C@H](OC(F)(F)F)S[C@@H]1C[C@H](C(N)=O)CN2: 20

C9H13N5O3S2 (±3 kJ/mol)

- NC(=O)[C@H]1CC[C@H](NC(=O)Nc2cnns2)SCO1: 0
- CNc1csnc1NS(=O)(=O)c1ncoc1N(C)C: 129

C3H8O2Si (±1.2 kJ/mol)

- C[SiH2]OC(C)=O: 0
- C[SiH2]CC(=O)O: 94
- CC(=O)CO[SiH3]: 135
- CO[SiH2][C@H]1CO1: 246
- O=CC[C@H](O)[SiH3]: 257
- OCO/C=C/[SiH3]: 289
- O=CCOC[SiH3]: 313
- [SiH3]C1COOC1: 494

C8H12O4 (±0.9 kJ/mol)

- CC(=O)O[C@H]1CCC(=O)[C@H](O)C1: 0
- CC(=O)O[C@H]1CCC(=O)[C@@H](O)C1: 2